Dissociation curves, computed (isolated molecules, molecules kept rigid in the shapes that they have in contact, zero with the same shapes far apart, ±0.4 kJ/mol):

O[C@@H](S)C(F)F and acetaldehyde, CC=O, H···O:

| distance (Å) | energy (kJ/mol) |
| --- | --- |
| 1.42 | -11.9 |
| 1.62 | -33.6 |
| 1.82 | -38.2 |
| 2.02 | -35.8 |
| 2.22 | -31.0 |
| 2.52 | -23.6 |
| 2.82 | -17.6 |
| 3.32 | -10.9 |
| 3.82 | -7.0 |
| 4.82 | -3.4 |
| 5.82 | -1.8 |
| 7.82 | -0.8 |

O=[N+]([O-])[C@@H](O)Cl and ethylene, C=C, H···C:

| distance (Å) | energy (kJ/mol) |
| --- | --- |
| 1.94 | -9.8 |
| 2.14 | -18.7 |
| 2.34 | -20.7 |
| 2.54 | -19.5 |
| 2.74 | -17.0 |
| 3.04 | -13.0 |
| 3.34 | -9.5 |
| 3.84 | -5.5 |
| 4.34 | -3.3 |
| 5.34 | -1.4 |
| 6.34 | -0.6 |
| 8.34 | -0.2 |

C[C@@H](C=O)N=O and acetonitrile, CC#N, O···C:

| distance (Å) | energy (kJ/mol) |
| --- | --- |
| 2.72 | -14.1 |
| 2.92 | -22.8 |
| 3.12 | -24.9 |
| 3.32 | -23.7 |
| 3.52 | -21.3 |
| 3.82 | -17.1 |
| 4.12 | -13.4 |
| 4.62 | -9.0 |
| 5.12 | -6.1 |
| 6.12 | -3.0 |
| 7.12 | -1.7 |
| 9.12 | -0.6 |

O=C1OC[C@@H]1S and acetylene, C#C, S···C:

| distance (Å) | energy (kJ/mol) |
| --- | --- |
| 3.35 | -13.9 |
| 3.55 | -19.6 |
| 3.75 | -21.1 |
| 3.95 | -20.2 |
| 4.15 | -18.3 |
| 4.45 | -14.8 |
| 4.75 | -11.5 |
| 5.25 | -7.4 |
| 5.75 | -4.7 |
| 6.75 | -2.0 |
| 7.75 | -0.9 |
| 9.75 | -0.3 |

CCCOC=O and acetylene, C#C, O···H:

| distance (Å) | energy (kJ/mol) |
| --- | --- |
| 1.79 | -6.3 |
| 1.99 | -14.5 |
| 2.19 | -16.3 |
| 2.39 | -15.4 |
| 2.59 | -13.5 |
| 2.89 | -10.3 |
| 3.19 | -7.7 |
| 3.69 | -4.8 |
| 4.19 | -3.0 |
| 5.19 | -1.3 |
| 6.19 | -0.7 |
| 8.19 | -0.2 |

NCC#[N+][O-] and formaldehyde, C=O, O···C:

| distance (Å) | energy (kJ/mol) |
| --- | --- |
| 2.40 | -18.6 |
| 2.60 | -28.4 |
| 2.80 | -30.6 |
| 3.00 | -29.3 |
| 3.20 | -26.6 |
| 3.50 | -21.9 |
| 3.80 | -17.4 |
| 4.30 | -11.6 |
| 4.80 | -7.7 |
| 5.80 | -3.4 |
| 6.80 | -1.6 |
| 8.80 | -0.6 |